# Bond dissociation enthalpy by substituent, computed (isolated molecules, 298.15 K, machine-learned potential, ±0.03 eV)

| substituent | molecule | product | bond dissociation enthalpy (eV) |
| --- | --- | --- | --- |
| 4-methoxyphenyl | COCC(c1ccccc1)c1ccc(OC)cc1 | COC[CH]c1ccc(OC)cc1 + [c]1ccccc1 | 3.928 |
| 4-pyridyl | COCC(c1ccccc1)c1ccncc1 | COC[CH]c1ccncc1 + [c]1ccccc1 | 3.974 |
| dihydroxyboryl | COCC(B(O)O)c1ccccc1 | COC[CH]B(O)O + [c]1ccccc1 | 4.139 |
| methyl | COCC(C)c1ccccc1 | C[CH]COC + [c]1ccccc1 | 4.422 |
| acetoxy | COCC(OC(C)=O)c1ccccc1 | COC[CH]OC(C)=O + [c]1ccccc1 | 4.429 |
| cyclobutyl | COCC(c1ccccc1)C1CCC1 | COC[CH]C1CCC1 + [c]1ccccc1 | 4.434 |
| H | COCCc1ccccc1 | [CH2]COC + [c]1ccccc1 | 4.489 |